# Conformers, calculated (isolated molecules, atoms numbered as in the SMILES, hydrogens last, ±0.1 kcal/mol)

## C[Si](C)(C)[C@@H]1C[C@H]1NS(=O)(=O)c1ccccc1

conformer: shape | ΔE (kcal/mol)
- 1: C1-Si2-C5-C6 -84°; C6-C7-N8-S9 151°; C7-N8-S9-O10 158°; N8-S9-C12-C13 118° | 0.00
- 2: C1-Si2-C5-C6 159°; C6-C7-N8-S9 -89°; C7-N8-S9-O10 -30°; N8-S9-C12-C13 77° | 1.27
- 3: C1-Si2-C5-C6 -171°; C6-C7-N8-S9 171°; C7-N8-S9-O10 -175°; N8-S9-C12-C13 106° | 2.36

## C[Si](C)(C)[C@@H]1C[C@@H]1Oc1cncc(CCc2ccccc2)c1

- 1: C1-Si2-C5-C6 -84°; C6-C7-O8-C9 -156°; C7-O8-C9-C10 -3°; C12-C13-C14-C15 71°; C13-C14-C15-C16 61° | 0.00
- 2: C1-Si2-C5-C6 13°; C6-C7-O8-C9 79°; C7-O8-C9-C10 5°; C12-C13-C14-C15 97°; C13-C14-C15-C16 63° | 1.27
- 3: C1-Si2-C5-C6 165°; C6-C7-O8-C9 -153°; C7-O8-C9-C10 -180°; C12-C13-C14-C15 102°; C13-C14-C15-C16 -62° | 1.43
- 4: C1-Si2-C5-C6 164°; C6-C7-O8-C9 -153°; C7-O8-C9-C10 -3°; C12-C13-C14-C15 87°; C13-C14-C15-C16 -179° | 2.00
- 5: C1-Si2-C5-C6 14°; C6-C7-O8-C9 71°; C7-O8-C9-C10 -173°; C12-C13-C14-C15 -176°; C13-C14-C15-C16 -65° | 2.46

## C[Si](C)(C)[C@@H]1C[C@@H]2[C@H](/C=N\O)CCC[C@@H]2O1

- 1: C1-Si2-C5-C6 -61°; C7-C8-C9-N10 81°; C9-N10-O11-H32 178°; C6 on C7 axial; C9 on C8 equatorial; O16 on C15 equatorial | 0.00
- 2: C1-Si2-C5-C6 -61°; C7-C8-C9-N10 82°; C9-N10-O11-H32 178° | 1.42

## C[Si](C)(C)[C@@H]1C[C@@H]2[C@H](CCC[C@@H]2/C=N/O)O1

- 1: C1-Si2-C5-C6 -66°; C11-C12-C13-N14 117°; C13-N14-O15-H39 180° | 0.00
- 2: C1-Si2-C5-C6 54°; C11-C12-C13-N14 -15°; C13-N14-O15-H39 -179° | 0.72

## C[Si](C)(C)[C@@H]1C[C@@H]2C[C@H](/C=N\O)S[C@]2(B(O)O)C1

- 1: C1-Si2-C5-C6 179°; C8-C9-C10-N11 128°; C10-N11-O12-H36 179°; S13-C14-B15-O16 -160°; C14-B15-O16-H37 -178° | 0.00
- 2: C1-Si2-C5-C6 62°; C8-C9-C10-N11 126°; C10-N11-O12-H36 179°; S13-C14-B15-O16 107°; C14-B15-O16-H37 -177° | 1.94
- 3: C1-Si2-C5-C6 -59°; C8-C9-C10-N11 125°; C10-N11-O12-H36 179°; S13-C14-B15-O16 -85°; C14-B15-O16-H37 176° | 4.32

## C[Si](C)(C)[C@@H]1C[C@@H]2C[C@@H](CS[C@@]34CSC[C@@H]3CCS4)C[C@@H]21

- 1: C1-Si2-C5-C6 169°; C8-C9-C10-S11 -61°; C9-C10-S11-C12 -68°; C10-S11-C12-C13 84° | 0.00
- 2: C1-Si2-C5-C6 171°; C8-C9-C10-S11 -173°; C9-C10-S11-C12 -156°; C10-S11-C12-C13 -173° | 0.38
- 3: C1-Si2-C5-C6 -70°; C8-C9-C10-S11 -62°; C9-C10-S11-C12 177°; C10-S11-C12-C13 66° | 1.13
- 4: C1-Si2-C5-C6 171°; C8-C9-C10-S11 -175°; C9-C10-S11-C12 -158°; C10-S11-C12-C13 -54° | 1.73
- 5: C1-Si2-C5-C6 171°; C8-C9-C10-S11 -67°; C9-C10-S11-C12 171°; C10-S11-C12-C13 67° | 2.13